# Geometry, computed (gas phase, Å, at the energy minimum)

## CC(C)[C@H]1CCC(=O)[C@@H](C(F)(F)F)C1, C10H15F3O

Rotational constants (GHz): 1.034, 0.456, 0.368

29
C10H15F3O
C -0.789 -1.555 0.008
H 1.245 0.138 -0.713
C -1.535 0.559 -1.196
H -1.329 0.299 0.905
C 2.699 0.506 1.611
C 1.302 -0.039 1.428
F 2.670 1.852 1.637
H 0.721 0.322 2.282
H 0.107 0.833 -2.591
H -0.735 -1.825 2.145
H -2.506 0.052 -1.220
C 0.652 0.480 0.138
C -0.844 0.303 -2.532
C -0.784 -0.028 0.009
F 3.245 0.112 2.761
H -0.876 2.626 -1.053
H -1.812 -1.925 -0.076
H -1.467 0.662 -3.350
H -2.443 2.421 -1.820
C -0.141 -2.120 1.275
H -0.653 -0.756 -2.703
O 2.234 -2.257 1.548
H -0.242 -1.924 -0.863
H -2.295 2.256 -0.070
C -1.802 2.050 -1.020
F 3.520 0.157 0.620
C 1.251 -1.563 1.448
H 0.682 1.569 0.141
H -0.074 -3.205 1.253

## NCc1cnc(-c2ccccc2)cn1, C11H11N3

Rotational constants (GHz): 2.586, 0.317, 0.291

25
C11H11N3
C 0.001 -1.382 2.141
C 1.074 0.640 -2.322
N -1.249 -3.101 3.448
C 1.148 1.421 -3.467
H -1.070 3.836 -2.623
N 1.192 -0.635 0.205
H 0.818 -2.840 3.465
N -1.061 -0.620 1.853
C 1.109 -1.388 1.300
C -0.082 -2.231 3.383
C 0.144 0.148 -0.071
H -2.081 -2.536 3.329
H -1.198 2.468 -0.589
C -0.986 0.128 0.759
C 0.216 0.997 -1.278
C -0.476 2.937 -2.546
H 1.960 -2.023 1.518
H 1.677 -0.250 -2.218
H 0.432 3.178 -4.476
C 0.372 2.570 -3.585
H 1.812 1.132 -4.270
H -1.859 0.719 0.518
C -0.553 2.156 -1.399
H -0.104 -1.573 4.252
H -1.236 -3.751 2.673

## CNc1c(S)[nH]c2c1C[C@H](N(C)C)C[C@@H](O[C@H]1CS1)CC2, C15H25N3OS2

Rotational constants (GHz): 0.524, 0.140, 0.120

46
C15H25N3OS2
H -3.281 -1.930 -0.294
H 3.266 1.027 1.526
C -2.094 -0.251 -0.789
N 1.813 1.071 0.022
H 1.010 -3.714 4.333
H 2.310 1.808 -1.858
C -1.569 -2.036 0.979
H 0.143 -3.207 0.485
S 2.024 -4.496 2.215
H 0.342 -1.147 -0.850
H -0.310 1.912 1.191
C 1.881 -3.496 3.732
H -0.177 4.883 -1.797
H -1.829 -1.297 1.733
N -2.730 0.165 -1.918
H 3.829 1.583 -0.052
H 1.776 -1.613 0.022
H 3.565 -0.143 0.219
C -1.381 0.824 -0.293
N -0.995 3.169 -0.978
O 0.343 -2.307 2.310
H -1.807 -2.329 -1.140
H 2.408 -2.062 2.146
C -0.825 4.067 -2.107
H -1.781 4.485 -2.409
H 1.287 0.109 1.758
H 2.805 -3.333 4.268
C -2.439 1.496 -2.189
C -0.055 -2.226 0.935
H -1.987 -2.981 1.327
C 1.633 -2.730 2.505
H -0.134 3.060 -0.463
S -3.172 2.263 -3.570
H 2.164 0.047 -1.825
C -2.218 -1.682 -0.357
H 0.712 1.063 -1.771
H -0.995 0.427 1.769
H -3.335 -0.391 -2.494
C 0.770 -1.207 0.152
C 1.741 0.982 -1.431
C 3.184 0.864 0.452
C -0.494 0.874 0.912
C -1.586 1.925 -1.186
C 0.874 0.197 0.751
H -4.301 2.702 -2.988
H -0.386 3.573 -2.981

## CN(C)[C@H]1C[C@@H]1c1ccc(N)cc1, C11H16N2

Rotational constants (GHz): 2.227, 0.347, 0.334

29
C11H16N2
C -2.822 1.511 0.867
N 2.119 -0.539 -1.837
C -1.954 -0.204 2.297
H 2.037 0.207 1.493
H 0.778 -1.972 -2.663
H 0.760 1.531 -0.986
H 1.072 -1.406 -0.167
H -4.176 0.229 3.542
C -3.008 0.636 1.936
H 2.897 1.075 0.129
H 2.978 -2.471 -1.587
C -0.747 -0.162 1.613
H 1.646 -0.950 -3.827
C 2.053 0.483 0.448
H 3.769 -1.410 -2.771
N -4.243 0.554 2.592
H 0.049 -0.824 1.927
H 0.325 -0.268 -2.866
H -4.782 1.403 2.545
H -3.629 2.167 0.566
C 0.724 0.774 -0.214
C 1.166 -0.959 -2.850
C -0.549 0.713 0.542
H -1.489 2.235 -0.638
C 1.492 -0.474 -0.552
C -1.611 1.545 0.187
H 3.963 -1.098 -1.040
H -2.081 -0.896 3.121
C 3.265 -1.431 -1.806

## CSCC(=O)NCC#N, C5H8N2OS

Rotational constants (GHz): 1.913, 0.936, 0.749

17
C5H8N2OS
C 1.488 -0.998 1.398
H 2.461 -0.727 1.802
H -2.257 2.311 0.080
C 0.031 0.175 -1.885
O 0.178 -1.966 -0.828
N -0.353 -0.574 3.225
H -2.599 0.891 -0.925
C 0.456 -0.784 -0.786
C 0.464 -0.788 2.436
H 1.498 -2.050 1.121
N 1.204 -0.230 0.211
C -1.848 1.384 -0.314
H -1.562 0.742 0.518
S -0.421 1.826 -1.323
H -0.795 -0.291 -2.418
H 1.194 0.778 0.270
H 0.861 0.302 -2.580

## COC(=O)c1cccc(O)c1, C8H8O3

Rotational constants (GHz): 2.663, 0.657, 0.529

19
C8H8O3
C 1.147 -0.539 0.728
H 3.706 -0.611 1.275
H -0.712 -2.054 -0.331
C -0.038 -0.048 -0.024
H -2.665 -2.385 -1.510
C -2.289 0.747 -1.443
C -1.402 1.693 -0.952
H -1.593 2.742 -1.129
H 2.777 -0.528 2.780
H -3.170 1.035 -1.998
C 3.081 0.025 1.896
O 1.931 0.458 1.162
C -0.271 1.307 -0.240
C -0.922 -1.008 -0.514
O 1.385 -1.705 0.933
C -2.046 -0.607 -1.221
O -2.949 -1.493 -1.725
H 3.608 0.931 2.170
H 0.421 2.040 0.143